Electron affinities of radicals (computed, isolated molecules, 298.15 K, from a machine-learned potential, ±2 kJ/mol):

radical	anion	electron affinity (kJ/mol)
CC(=O)NCOC(=O)[C](N)NC(C)=O	CC(=O)NCOC(=O)[C-](N)NC(C)=O	133.6
CC(C)(C)C=C=C[CH]C(N)=O	CC(C)(C)C=C=C[CH-]C(N)=O	158.2
C=CCO[C](C=C)C(C)=O	C=CCO[C-](C=C)C(C)=O	173.5
CC(=O)NCOC(=O)C([NH])NC(C)=O	CC(=O)NCOC(=O)C([NH-])NC(C)=O	206.0
[CH2]C(=O)C(C=C)OCC=C	C=CCOC(C=C)C([CH2-])=O	206.2
[CH2]C(=O)NC(N)C(=O)OCNC(C)=O	[CH2-]C(=O)NC(N)C(=O)OCNC(C)=O	224.1
[CH2]C(=O)NCOC(=O)C(N)NC(C)=O	[CH2-]C(=O)NCOC(=O)C(N)NC(C)=O	241.1
[CH2]C(=O)C(O)C(=O)OCCl	[CH2-]C(=O)C(O)C(=O)OCCl	270.2
CC(=O)C([O])C(=O)OCCl	CC(=O)C([O-])C(=O)OCCl	282.5
CC(C)(C)C=C=CCC([NH])=O	CC(C)(C)C=C=CCC([NH-])=O	290.5
[C]#Cc1cccc(OCC)c1	[C-]#Cc1cccc(OCC)c1	305.8
CC(=O)[N]COC(=O)C(N)NC(C)=O	CC(=O)[N-]COC(=O)C(N)NC(C)=O	338.3
CC(=O)[N]C(N)C(=O)OCNC(C)=O	CC(=O)[N-]C(N)C(=O)OCNC(C)=O	338.9